**Tautomeric equilibria, calculated (gas phase, 298.15 K, ±0.02 eV)**

tautomer A: tautomer B, ΔH (A to B) (eV), ΔG (A to B) (eV), B at equilibrium (%)
- COC(=O)C(NC(=O)c1ccccc1)C(C)=O: C=C(O)C(N=C(O)c1ccccc1)C(=O)OC, 1.105, 1.161, <1
- COC(=O)C(NC(=O)c1ccccc1)C(C)=O: C=C(O)C(NC(=O)c1ccccc1)C(=O)OC, 0.547, 0.588, <1
- COC(=O)C(NC(=O)c1ccccc1)C(C)=O: COC(=O)C(NC(=O)c1ccccc1)=C(C)O, 0.021, 0.072, 6
- COC(=O)C(NC(=O)c1ccccc1)C(C)=O: COC(=O)C(N=C(O)c1ccccc1)=C(C)O, 0.469, 0.530, <1
- CC(=O)Oc1ccc(OC(C)=O)o1: C=C(O)Oc1ccc(OC(C)=O)o1, 1.147, 1.137, <1
- CC(=O)Oc1ccc(OC(C)=O)o1: C=C(O)Oc1ccc(OC(=C)O)o1, 2.218, 2.225, <1
- NCC(=O)NCC(F)F: N=CC(O)NCC(F)F, 1.006, 1.032, <1
- NCC(=O)NCC(F)F: NC=C(O)NCC(F)F, 0.982, 1.005, <1
- NCC(=O)NCC(F)F: NCC(O)=NCC(F)F, 0.561, 0.576, <1
- CC(=O)Oc1cccc(NCC=O)c1: C=C(O)Oc1cccc(N=CCO)c1, 1.275, 1.301, <1
- CC(=O)Oc1cccc(NCC=O)c1: C=C(O)Oc1cccc(NC=CO)c1, 1.314, 1.294, <1
- CC(=O)Oc1cccc(NCC=O)c1: C=C(O)Oc1cccc(NCC=O)c1, 1.049, 1.069, <1
- CC(=O)Oc1cccc(NCC=O)c1: CC(=O)Oc1cccc(NC=CO)c1, 0.272, 0.227, <1
- O=CCC(=O)CC(F)(F)F: O=CC=C(O)CC(F)(F)F, -0.151, -0.102, 98
- O=CCC(=O)CC(F)(F)F: O=C(C=CO)CC(F)(F)F, -0.177, -0.137, >99
- O=CCC(=O)CC(F)(F)F: O=CCC(O)=CC(F)(F)F, 0.387, 0.382, <1
- O=CCC(=O)CC(F)(F)F: OC=CC(O)=CC(F)(F)F, 0.539, 0.559, <1
- NC=CC(=O)CCF: N=CC=C(O)CCF, 0.291, 0.323, <1
- NC=CC(=O)CCF: N=CCC(=O)CCF, 0.452, 0.419, <1
- NC=CC(=O)CCF: N=CCC(O)=CCF, 0.787, 0.780, <1
- NC=CC(=O)CCF: NC=CC(O)=CCF, 0.713, 0.728, <1